Tautomers, calculated (gas phase, 298.15 K, machine-learned potential, ±0.5 kcal/mol)

tautomer A	tautomer B	ΔH (A to B) (kcal/mol)	ΔG (A to B) (kcal/mol)
COc1ccc(COC(C)=O)cc1	C=C(O)OCc1ccc(OC)cc1	26.2	26.6
CSCOC(C)=O	C=C(O)OCSC	26.1	26.6
C#CC(C)OC(C)=O	C#CC(C)OC(=C)O	25.9	26.5
C#CC(CCC(C)=O)OC(C)=O	C#CC(CCC(C)=O)OC(=C)O	27.1	27.5
C#CC(CCC(C)=O)OC(C)=O	C#CC(CCC(=C)O)OC(=C)O	40.7	41.4
C#CC(CCC(C)=O)OC(C)=O	C#CC(CC=C(C)O)OC(C)=O	8.8	9.4
C#CC(CCC(C)=O)OC(C)=O	C#CC(CCC(=C)O)OC(C)=O	13.4	13.3